Bonds broken and formed (calculated, gas phase, 298.15 K, bond dissociation enthalpies in kcal/mol, ±0.5 kcal/mol):

C=C(O)Cc1ccc(F)cc1 + [H][H] (hydrogen) → Fc1ccccc1 (fluorobenzene) + C=C(C)O
Broken: C-C in C=C(O)Cc1ccc(F)cc1 91.6, H-H in [H][H] (hydrogen) 104.1
Formed: C-H in Fc1ccccc1 (fluorobenzene) 113.7, C-H in C=C(C)O 90.2
ΔH = 195.7 - 203.9 = -8.2 kcal/mol